# Calculated geometry (isolated molecules, Å, at the energy minimum)

35
C15H17NO2
C -0.454 0.942 -2.152
H -0.574 0.282 3.272
C 0.853 0.297 1.652
H 1.525 -1.496 2.606
H -3.133 2.591 -0.967
C 1.233 2.495 0.791
C -1.508 1.220 -1.284
H 0.938 -0.518 -2.881
H 1.723 3.160 0.091
H 1.103 -2.734 -2.122
C -2.009 0.175 -0.505
C -0.032 0.884 2.554
O 1.875 -1.574 0.577
H -1.867 -1.898 0.031
H -1.882 3.189 -2.059
O 0.512 -3.303 -0.221
H 0.083 -1.679 1.592
H 2.184 0.722 0.023
H 1.915 -3.549 1.165
C -2.061 2.610 -1.155
C -1.465 -1.100 -0.581
C -0.389 -1.364 -1.427
H -0.918 2.728 3.200
N 0.384 3.069 1.645
C 1.056 -1.188 1.664
H -0.509 -3.440 -1.941
H -2.834 0.366 0.169
H -1.585 3.133 -0.324
C 0.204 -2.746 -1.497
C 1.765 -2.935 0.274
C 1.502 1.130 0.753
H -0.053 1.734 -2.770
C -0.230 2.255 2.512
C 0.104 -0.331 -2.217
H 2.545 -3.127 -0.465
SMILES: Cc1ccc(COCOCc2ccncc2)cc1

13
C3H5BN2O2
C -2.013 0.535 0.215
O 1.197 -1.193 -2.021
H 0.288 -1.135 -2.331
H -3.060 0.665 0.006
O 2.483 -0.607 -0.119
C 0.031 -0.061 -0.105
H -1.637 1.407 2.243
N -1.167 -0.068 -0.675
N -0.034 0.528 1.122
C -1.326 0.914 1.340
B 1.296 -0.650 -0.783
H 0.746 0.653 1.742
H 3.198 -0.989 -0.633
SMILES: OB(O)c1ncc[nH]1

35
C11H17F2NO3S
H 0.091 2.119 1.360
C 1.047 -2.466 -1.048
H 1.885 -1.946 1.808
C 1.812 0.036 1.237
H 1.399 2.145 -0.633
F 0.294 0.722 3.339
H -2.713 -1.324 -1.462
H -0.899 0.773 -2.070
C 0.198 -1.220 -1.259
H -1.447 3.137 -1.168
O -1.739 -0.881 0.324
H 3.385 -1.053 1.857
O 2.434 1.072 1.105
C -0.373 3.286 -1.034
C 0.331 1.966 -0.741
O 0.932 -0.153 -1.764
H -2.336 -2.725 -0.426
H -1.398 0.119 2.485
F -0.186 -1.371 2.987
C -2.636 -1.678 -0.433
C -0.338 -0.116 2.481
C 0.157 1.033 -1.921
C -0.196 1.411 0.583
S 0.148 -2.877 0.487
N 2.413 -1.113 1.614
H 0.515 1.519 -2.828
H -0.644 -1.450 -1.919
H 2.082 -2.212 -0.837
C 0.270 0.015 1.072
C -0.361 -1.101 0.188
H -0.234 3.987 -0.212
H 0.019 3.748 -1.940
H 0.979 -3.220 -1.825
H -1.287 1.390 0.545
H -3.603 -1.572 0.048
SMILES: CO[C@@]12SC[C@@H]1OC[C@@H](C)C[C@@]2(C(N)=O)C(F)F

35
C11H17F2NO3S
S -0.189 -0.632 2.228
O -1.000 1.689 -0.090
C -2.105 0.796 -0.236
H 2.126 0.260 3.122
C 1.636 -1.862 -0.444
C -1.845 -0.287 -1.262
H 2.562 1.115 -0.646
F 1.596 -2.627 -1.560
H -1.062 -1.852 -0.011
H -3.458 -1.564 -0.573
N 2.123 1.048 -1.546
C 1.131 0.155 -1.770
O 2.114 0.261 1.051
H -2.990 -1.833 -2.251
H -0.604 -1.947 -1.705
H -2.933 1.422 -0.569
H -2.384 0.351 0.722
O 0.660 -0.028 -2.873
H -0.160 1.659 3.115
C 0.728 0.085 0.790
H 2.663 -1.552 -0.284
F 1.272 -2.662 0.598
C -3.135 -1.068 -1.490
H -3.939 -0.411 -1.822
H 0.605 2.272 0.901
C -0.738 -1.262 -0.869
H 2.148 1.878 2.374
C 0.651 -0.683 -0.553
C 2.498 0.848 2.286
H 2.481 1.542 -2.343
H 3.584 0.844 2.288
H -1.738 1.295 2.386
C -0.074 1.420 0.918
C -0.667 1.129 2.311
H -1.558 0.203 -2.191
SMILES: CO[C@@]12SC[C@@H]1OC[C@H](C)C[C@]2(C(N)=O)C(F)F

23
C10H12S
C 0.274 -0.002 0.224
C -0.692 -0.190 1.398
C -0.898 -2.378 -2.704
H -1.033 0.774 3.366
H 0.337 3.439 0.501
C 0.003 2.097 2.123
H -1.716 -0.261 1.017
H -1.534 -2.781 -3.473
S -1.415 -1.034 -1.775
C -0.595 0.934 2.389
C 0.179 1.437 -0.287
C 0.883 -2.011 -1.271
H 1.704 2.423 0.881
C 0.613 2.423 0.791
H 1.854 -2.175 -0.828
H 0.056 2.854 2.897
C 0.345 -2.796 -2.330
H 0.856 -3.628 -2.789
C 0.046 -1.013 -0.857
H 1.292 -0.163 0.593
H -0.858 1.639 -0.572
H -0.488 -1.143 1.891
H 0.788 1.556 -1.185
SMILES: C1=CC[C@@H](c2cccs2)CC1